Calculated electron affinities of radicals (gas phase, 298.15 K, machine-learned potential, ±3 kJ/mol)

| radical | anion | electron affinity (kJ/mol) |
| --- | --- | --- |
| C=Cc1cccc(C(=O)O[CH]S(C)(=O)=O)c1 | C=Cc1cccc(C(=O)O[CH-]S(C)(=O)=O)c1 | 222.7 |
| C=Cc1cccc(C(=O)OC[S])c1 | C=Cc1cccc(C(=O)OC[S-])c1 | 244.7 |
| [CH2]S(=O)(=O)COC(=O)c1cccc(C=C)c1 | C=Cc1cccc(C(=O)OCS([CH2-])(=O)=O)c1 | 246.9 |